## Computed conformers (gas phase, atoms numbered as in the SMILES, hydrogens last, ±0.4 kJ/mol)

### C=CC[P@](C)[C@H](c1cc(Cl)c(OC)nn1)c1nc[nH]c1C(=O)O

conformer,shape,relative energy (kJ/mol)
1,C1-C2-C3-P4 133°; C2-C3-P4-C5 30°; C3-P4-C6-C7 36°; P4-C6-C7-C8 -97°; C9-C11-O12-C13 179°,0.00
2,C1-C2-C3-P4 -105°; C2-C3-P4-C5 -71°; C3-P4-C6-C7 47°; P4-C6-C7-C8 -86°; C9-C11-O12-C13 180°,0.14
3,C1-C2-C3-P4 109°; C2-C3-P4-C5 175°; C3-P4-C6-C7 167°; P4-C6-C7-C8 -86°; C9-C11-O12-C13 179°,0.15
4,C1-C2-C3-P4 -109°; C2-C3-P4-C5 -176°; C3-P4-C6-C7 -175°; P4-C6-C7-C8 174°; C9-C11-O12-C13 -180°,6.93

### C=CC[P@](C)[C@@H](c1cc(Cl)c(OC)nn1)c1nc[nH]c1C(=O)O

conformer,shape,relative energy (kJ/mol)
1,C1-C2-C3-P4 112°; C2-C3-P4-C5 -75°; C3-P4-C6-C7 169°; P4-C6-C7-C8 63°; C9-C11-O12-C13 180°,0.00
2,C1-C2-C3-P4 -102°; C2-C3-P4-C5 -64°; C3-P4-C6-C7 176°; P4-C6-C7-C8 67°; C9-C11-O12-C13 -179°,3.19
3,C1-C2-C3-P4 -121°; C2-C3-P4-C5 -170°; C3-P4-C6-C7 -62°; P4-C6-C7-C8 -60°; C9-C11-O12-C13 180°,10.43
4,C1-C2-C3-P4 -109°; C2-C3-P4-C5 25°; C3-P4-C6-C7 -98°; P4-C6-C7-C8 68°; C9-C11-O12-C13 180°,12.43